# Computed bond dissociation enthalpies (gas phase, 298.15 K, ±0.02 eV)

## CCCC=Cc1cccc(NC(C)=O)c1

| bond | radicals formed | bond dissociation enthalpy (eV) |
| --- | --- | --- |
| C-C | [CH2]C + [CH2]C=Cc1cccc(NC(C)=O)c1 | 3.026 |
| C-H | CC[CH]C=Cc1cccc(NC(C)=O)c1 + [H] | 3.525 |
| C-N | CCCC=Cc1cccc([NH])c1 + C[C]=O | 3.604 |
| C-C | CCCC=Cc1cccc(N[C]=O)c1 + [CH3] | 3.804 |
| C-C | [CH3] + [CH2]CC=Cc1cccc(NC(C)=O)c1 | 3.907 |
| N-H | CCCC=Cc1cccc([N]C(C)=O)c1 + [H] | 4.174 |
| C-H | [CH2]C(=O)Nc1cccc(C=CCCC)c1 + [H] | 4.257 |
| C-H | C[CH]CC=Cc1cccc(NC(C)=O)c1 + [H] | 4.303 |
| C-C | [CH2]CC + [CH]=Cc1cccc(NC(C)=O)c1 | 4.382 |
| C-H | [CH2]CCC=Cc1cccc(NC(C)=O)c1 + [H] | 4.397 |
| C-H | CCCC=[C]c1cccc(NC(C)=O)c1 + [H] | 4.532 |
| C-H | CCC[C]=Cc1cccc(NC(C)=O)c1 + [H] | 4.680 |
| C-N | CCCC=Cc1c[c]ccc1 + CC([NH])=O | 4.762 |
| C-H | CCCC=Cc1[c]c(NC(C)=O)ccc1 + [H] | 4.861 |
| C-H | CCCC=Cc1c[c]cc(NC(C)=O)c1 + [H] | 4.889 |
| C-H | CCCC=Cc1[c]ccc(NC(C)=O)c1 + [H] | 4.900 |
| C-H | CCCC=Cc1cc[c]c(NC(C)=O)c1 + [H] | 4.910 |
| C-C | [CH]=CCCC + CC(=O)Nc1c[c]ccc1 | 5.072 |

## COCCCCSC

| bond | radicals formed | bond dissociation enthalpy (eV) |
| --- | --- | --- |
| C-S | [CH2]CCCOC + C[S] | 3.162 |
| C-S | COCCCC[S] + [CH3] | 3.166 |
| C-C | [CH2]CCOC + [CH2]SC | 3.549 |
| C-O | [CH3] + CSCCCC[O] | 3.643 |
| C-O | C[O] + [CH2]CCCSC | 3.739 |
| C-C | [CH2]OC + [CH2]CCSC | 3.760 |
| C-C | [CH2]COC + [CH2]CSC | 3.867 |
| C-H | COCCC[CH]SC + [H] | 4.018 |
| C-H | [CH2]SCCCCOC + [H] | 4.037 |
| C-H | CO[CH]CCCSC + [H] | 4.126 |
| C-H | [CH2]OCCCCSC + [H] | 4.167 |
| C-H | COCC[CH]CSC + [H] | 4.232 |
| C-H | COC[CH]CCSC + [H] | 4.339 |

## C=CC(N)OC#N

| bond | radicals formed | bond dissociation enthalpy (eV) |
| --- | --- | --- |
| C-O | C=C[CH]N + N#C[O] | 2.320 |
| C-N | C=C[CH]OC#N + [NH2] | 3.535 |
| C-H | C=C[C](N)OC#N + [H] | 3.816 |
| C-C | [CH]=C + N#CO[CH]N | 4.444 |
| N-H | C=CC([NH])OC#N + [H] | 4.658 |
| C-H | C=[C]C(N)OC#N + [H] | 4.792 |
| C-H | [CH]=CC(N)OC#N + [H] | 4.874 |
| C-O | C=CC(N)[O] + [C]#N | 4.890 |